## Computed conformers (gas phase, atoms numbered as in the SMILES, hydrogens last, from a machine-learned potential, ±0.4 kJ/mol)

### O[C@@H](CF)CC1CCC1

{"conformer": "1", "shape": "H10-O1-C2-C3 53°; O1-C2-C3-F4 -58°; O1-C2-C5-C6 63°; C2-C5-C6-C7 68°", "relative_energy_kj_per_mol": 0.0}
{"conformer": "2", "shape": "H10-O1-C2-C3 53°; O1-C2-C3-F4 -59°; O1-C2-C5-C6 167°; C2-C5-C6-C7 -66°", "relative_energy_kj_per_mol": 3.3}
{"conformer": "3", "shape": "H10-O1-C2-C3 54°; O1-C2-C3-F4 -62°; O1-C2-C5-C6 -63°; C2-C5-C6-C7 -81°", "relative_energy_kj_per_mol": 4.2}
{"conformer": "4", "shape": "H10-O1-C2-C3 54°; O1-C2-C3-F4 -62°; O1-C2-C5-C6 -66°; C2-C5-C6-C7 173°", "relative_energy_kj_per_mol": 6.2}
{"conformer": "5", "shape": "H10-O1-C2-C3 -57°; O1-C2-C3-F4 64°; O1-C2-C5-C6 65°; C2-C5-C6-C7 79°", "relative_energy_kj_per_mol": 8.1}

### O[C@@H](CF)C[SiH3]

{"conformer": "1", "shape": "H7-O1-C2-C3 55°; O1-C2-C3-F4 -60°; O1-C2-C5-Si6 50°", "relative_energy_kj_per_mol": 0.0}
{"conformer": "2", "shape": "H7-O1-C2-C3 53°; O1-C2-C3-F4 -58°; O1-C2-C5-Si6 -40°", "relative_energy_kj_per_mol": 3.6}
{"conformer": "3", "shape": "H7-O1-C2-C3 52°; O1-C2-C3-F4 -58°; O1-C2-C5-Si6 172°", "relative_energy_kj_per_mol": 3.7}
{"conformer": "4", "shape": "H7-O1-C2-C3 -57°; O1-C2-C3-F4 62°; O1-C2-C5-Si6 48°", "relative_energy_kj_per_mol": 4.4}
{"conformer": "5", "shape": "H7-O1-C2-C3 -60°; O1-C2-C3-F4 61°; O1-C2-C5-Si6 -65°", "relative_energy_kj_per_mol": 8.0}